Calculated conformers (isolated molecules, atoms numbered as in the SMILES, hydrogens last, from a machine-learned potential, ±0.4 kJ/mol)

**N[C@H](OCCCc1nncs1)[C@]1(O)CCNCN1**

conformer,shape,energy above the lowest (kJ/mol)
1,H19-N1-C2-O3 64°; N1-C2-O3-C4 126°; C2-O3-C4-C5 -175°; O3-C4-C5-C6 -60°; C4-C5-C6-C7 -63°; C2 on C12 equatorial; O13 on C12 axial; hydrogen bond N18-H···N8 2.23 Å,0.00
2,H19-N1-C2-O3 55°; N1-C2-O3-C4 -58°; C2-O3-C4-C5 98°; O3-C4-C5-C6 -167°; C4-C5-C6-C7 67°; C2 on C12 equatorial; O13 on C12 axial; hydrogen bond N1-H···N8 2.21 Å; hydrogen bond O13-H···N1 2.29 Å,4.66
3,H19-N1-C2-O3 -74°; N1-C2-O3-C4 77°; C2-O3-C4-C5 180°; O3-C4-C5-C6 60°; C4-C5-C6-C7 178°; C2 on C12 equatorial; O13 on C12 axial,9.71
4,H19-N1-C2-O3 -88°; N1-C2-O3-C4 72°; C2-O3-C4-C5 -164°; O3-C4-C5-C6 73°; C4-C5-C6-C7 -62°; hydrogen bond O13-H···N1 2.19 Å,12.97
5,H19-N1-C2-O3 39°; N1-C2-O3-C4 120°; C2-O3-C4-C5 -78°; O3-C4-C5-C6 173°; C4-C5-C6-C7 -72°; C2 on C12 equatorial; O13 on C12 axial; hydrogen bond O13-H···N1 2.30 Å,16.79

**N[C@H](OCCCc1nncs1)[C@@]1(O)CCNCN1**

conformer,shape,energy above the lowest (kJ/mol)
1,H19-N1-C2-O3 53°; N1-C2-O3-C4 69°; C2-O3-C4-C5 174°; O3-C4-C5-C6 179°; C4-C5-C6-C7 62°; C2 on C12 equatorial; O13 on C12 axial,0.00
2,H19-N1-C2-O3 -158°; N1-C2-O3-C4 67°; C2-O3-C4-C5 -180°; O3-C4-C5-C6 -178°; C4-C5-C6-C7 178°; C2 on C12 equatorial; O13 on C12 axial,5.83
3,H19-N1-C2-O3 38°; N1-C2-O3-C4 73°; C2-O3-C4-C5 171°; O3-C4-C5-C6 -54°; C4-C5-C6-C7 -60°; C2 on C12 equatorial; O13 on C12 axial,12.89
4,H19-N1-C2-O3 -166°; N1-C2-O3-C4 68°; C2-O3-C4-C5 177°; O3-C4-C5-C6 -54°; C4-C5-C6-C7 -60°; hydrogen bond O13-H···O3 2.14 Å,14.77
5,H19-N1-C2-O3 42°; N1-C2-O3-C4 92°; C2-O3-C4-C5 83°; O3-C4-C5-C6 175°; C4-C5-C6-C7 -63°; C2 on C12 equatorial; O13 on C12 axial; hydrogen bond O13-H···N1 2.10 Å,14.84